Computed conformers (gas phase, atoms numbered as in the SMILES, hydrogens last, machine-learned potential, ±0.1 kcal/mol):

C=Cc1nccc(NC(=O)N[C@@H]2C[C@@H](OC)NCN2)n1:

conformer,shape,relative energy (kcal/mol)
1,C1-C2-C3-N4 -179°; C6-C7-N8-C9 8°; C7-N8-C9-O10 3°; N8-C9-N11-C12 174°; C9-N11-C12-C13 -78°; N11 on C12 axial; O15 on C14 equatorial,0.00
2,C1-C2-C3-N4 179°; C6-C7-N8-C9 4°; C7-N8-C9-O10 -4°; N8-C9-N11-C12 14°; C9-N11-C12-C13 -84°; N11 on C12 equatorial; O15 on C14 axial,0.58
3,C1-C2-C3-N4 -169°; C6-C7-N8-C9 -175°; C7-N8-C9-O10 -178°; N8-C9-N11-C12 -177°; C9-N11-C12-C13 -76°; N11 on C12 axial; O15 on C14 equatorial; hydrogen bond N11-H···N20 1.94 Å,0.91
4,C1-C2-C3-N4 2°; C6-C7-N8-C9 -5°; C7-N8-C9-O10 1°; N8-C9-N11-C12 -171°; C9-N11-C12-C13 -69°,1.22
5,C1-C2-C3-N4 1°; C6-C7-N8-C9 -2°; C7-N8-C9-O10 -2°; N8-C9-N11-C12 -169°; C9-N11-C12-C13 -73°; N11 on C12 equatorial; O15 on C14 axial,1.32

C=Cc1nccc(NC(=O)N[C@@H]2C[C@H](OC)NCN2)n1:

conformer,shape,relative energy (kcal/mol)
1,C1-C2-C3-N4 -1°; C6-C7-N8-C9 1°; C7-N8-C9-O10 4°; N8-C9-N11-C12 29°; C9-N11-C12-C13 55°; N11 on C12 equatorial; O15 on C14 equatorial; hydrogen bond N8-H···N19 2.02 Å,0.00
2,C1-C2-C3-N4 175°; C6-C7-N8-C9 174°; C7-N8-C9-O10 -176°; N8-C9-N11-C12 -172°; C9-N11-C12-C13 -147°; N11 on C12 equatorial; O15 on C14 equatorial; hydrogen bond N11-H···N20 1.92 Å,3.03
3,C1-C2-C3-N4 0°; C6-C7-N8-C9 -2°; C7-N8-C9-O10 6°; N8-C9-N11-C12 29°; C9-N11-C12-C13 55°; N11 on C12 equatorial; O15 on C14 equatorial; hydrogen bond N8-H···N19 2.02 Å,3.08
4,C1-C2-C3-N4 0°; C6-C7-N8-C9 -176°; C7-N8-C9-O10 175°; N8-C9-N11-C12 173°; C9-N11-C12-C13 -90°; N11 on C12 equatorial; O15 on C14 equatorial; hydrogen bond N11-H···N20 1.94 Å,3.55
5,C1-C2-C3-N4 -180°; C6-C7-N8-C9 4°; C7-N8-C9-O10 3°; N8-C9-N11-C12 172°; C9-N11-C12-C13 -77°; N11 on C12 equatorial; O15 on C14 equatorial,4.15

C=Cc1nccc(OC[C@@H]2CNC[C@@]3(CN)CC[C@H]23)n1:

conformer,shape,relative energy (kcal/mol)
1,C1-C2-C3-N4 -1°; C6-C7-O8-C9 179°; C7-O8-C9-C10 -179°; O8-C9-C10-C11 -74°; C13-C14-C15-N16 76°; C9 on C10 axial; C15 on C14 axial; C17 on C14 equatorial; C18 on C19 equatorial,0.00
2,C1-C2-C3-N4 2°; C6-C7-O8-C9 180°; C7-O8-C9-C10 -81°; O8-C9-C10-C11 -74°; C13-C14-C15-N16 76°; C9 on C10 axial; C15 on C14 axial; C17 on C14 equatorial; C18 on C19 equatorial,0.41
3,C1-C2-C3-N4 -179°; C6-C7-O8-C9 -180°; C7-O8-C9-C10 -176°; O8-C9-C10-C11 175°; C13-C14-C15-N16 80°; C9 on C10 axial; C15 on C14 axial; C17 on C14 equatorial; C18 on C19 equatorial,0.42
4,C1-C2-C3-N4 1°; C6-C7-O8-C9 178°; C7-O8-C9-C10 -176°; O8-C9-C10-C11 170°; C13-C14-C15-N16 80°; C9 on C10 axial; C15 on C14 axial; C17 on C14 equatorial; C18 on C19 equatorial,1.73
5,C1-C2-C3-N4 0°; C6-C7-O8-C9 179°; C7-O8-C9-C10 179°; O8-C9-C10-C11 -70°; C13-C14-C15-N16 -165°; C9 on C10 axial; C15 on C14 axial; C17 on C14 equatorial; C18 on C19 equatorial,2.94

C=Cc1nccc(OC[C@@H]2CNC[C@]3(CN)CC[C@@H]23)n1:

conformer,shape,relative energy (kcal/mol)
1,C1-C2-C3-N4 180°; C6-C7-O8-C9 179°; C7-O8-C9-C10 179°; O8-C9-C10-C11 -64°; C13-C14-C15-N16 -70°; C9 on C10 equatorial; C15 on C14 axial; C17 on C14 equatorial; C18 on C19 equatorial,0.00
2,C1-C2-C3-N4 -1°; C6-C7-O8-C9 178°; C7-O8-C9-C10 179°; O8-C9-C10-C11 -65°; C13-C14-C15-N16 -73°; C9 on C10 equatorial; C15 on C14 axial; C17 on C14 equatorial; C18 on C19 equatorial,0.16
3,C1-C2-C3-N4 180°; C6-C7-O8-C9 -178°; C7-O8-C9-C10 100°; O8-C9-C10-C11 57°; C13-C14-C15-N16 -71°; C9 on C10 equatorial; C15 on C14 axial; C17 on C14 equatorial; C18 on C19 equatorial,0.34
4,C1-C2-C3-N4 -179°; C6-C7-O8-C9 -179°; C7-O8-C9-C10 -179°; O8-C9-C10-C11 -178°; C13-C14-C15-N16 -67°; C9 on C10 equatorial; C15 on C14 axial; C17 on C14 equatorial; C18 on C19 equatorial,0.36
5,C1-C2-C3-N4 0°; C6-C7-O8-C9 -178°; C7-O8-C9-C10 -179°; O8-C9-C10-C11 -178°; C13-C14-C15-N16 -67°; C9 on C10 equatorial; C15 on C14 axial; C17 on C14 equatorial; C18 on C19 equatorial,0.68

C=Cc1ncccc1/C=N/Cc1nccc(CN)n1:

conformer,shape,relative energy (kcal/mol)
1,C1-C2-C3-N4 145°; C7-C8-C9-N10 -28°; C9-N10-C11-C12 100°; N10-C11-C12-N13 116°; C15-C16-C17-N18 129°,0.00
2,C1-C2-C3-N4 -148°; C7-C8-C9-N10 30°; C9-N10-C11-C12 -102°; N10-C11-C12-N13 -131°; C15-C16-C17-N18 115°,0.15
3,C1-C2-C3-N4 -11°; C7-C8-C9-N10 -16°; C9-N10-C11-C12 103°; N10-C11-C12-N13 -72°; C15-C16-C17-N18 -134°,0.29
4,C1-C2-C3-N4 -9°; C7-C8-C9-N10 -11°; C9-N10-C11-C12 104°; N10-C11-C12-N13 -65°; C15-C16-C17-N18 -137°,0.31
5,C1-C2-C3-N4 -10°; C7-C8-C9-N10 -26°; C9-N10-C11-C12 93°; N10-C11-C12-N13 115°; C15-C16-C17-N18 129°,0.44

C=Cc1ncccc1/C=N\Cc1nccc(CN)n1:

conformer,shape,relative energy (kcal/mol)
1,C1-C2-C3-N4 12°; C7-C8-C9-N10 59°; C9-N10-C11-C12 28°; N10-C11-C12-N13 -134°; C15-C16-C17-N18 43°,0.00
2,C1-C2-C3-N4 5°; C7-C8-C9-N10 84°; C9-N10-C11-C12 85°; N10-C11-C12-N13 63°; C15-C16-C17-N18 -158°,0.75
3,C1-C2-C3-N4 -8°; C7-C8-C9-N10 -56°; C9-N10-C11-C12 117°; N10-C11-C12-N13 115°; C15-C16-C17-N18 -17°,0.95
4,C1-C2-C3-N4 11°; C7-C8-C9-N10 57°; C9-N10-C11-C12 36°; N10-C11-C12-N13 -144°; C15-C16-C17-N18 61°,1.19